## Calculated reaction thermochemistry (isolated molecules, 298.15 K, ±4 kJ/mol)

| reaction | ΔH (kJ/mol) |
| --- | --- |
| C=CC(=O)c1c(Cl)ccc(CC)c1SC + [H][H] = CCC(=O)c1c(Cl)ccc(CC)c1SC | -128 |
| C=CC(=O)c1c(Cl)ccc(CC)c1SC + OO = C=CC(=O)c1c(Cl)ccc(CC)c1S(C)=O + O | -203 |
| C=CC(=O)c1c(Cl)ccc(CC)c1SC + BrBr = CCc1ccc(Cl)c(C(=O)C(Br)CBr)c1SC | -105 |
| C=CC(=O)c1c(Cl)ccc(CC)c1SC + O = C=CC(O)(O)c1c(Cl)ccc(CC)c1SC | 31 |
| C=CC(=O)c1c(Cl)ccc(CC)c1SC + Br = CCc1ccc(Cl)c(C(=O)C(C)Br)c1SC | -66 |
| C=CC(=O)c1c(Cl)ccc(CC)c1SC + O[N+](=O)[O-] = C=CC(=O)c1c(Cl)c([N+](=O)[O-])cc(CC)c1SC + O | -96 |
| C=CC(=O)c1c(Cl)ccc(CC)c1SC + Cl = CCc1ccc(Cl)c(C(=O)CCCl)c1SC | -59 |
| C=CC(=O)c1c(Cl)ccc(CC)c1SC + Br = CCc1ccc(Cl)c(C(=O)CCBr)c1SC | -69 |
| C=CC(Br)Sc1n[nH]c(F)c1C(C)=O + O = C=CC(Br)Sc1n[nH]c(F)c1C(C)(O)O | -13 |
| C=CC(Br)Sc1n[nH]c(F)c1C(C)=O + Cl = CC(=O)c1c(SC(Br)C(C)Cl)n[nH]c1F | -64 |
| C=CC(Br)Sc1n[nH]c(F)c1C(C)=O + CO = C=CC(Br)Sc1n[nH]c(F)c1C(C)(O)OC | -21 |
| C=CC(Br)Sc1n[nH]c(F)c1C(C)=O + C#N = C=CC(Br)Sc1n[nH]c(F)c1C(C)(O)C#N | -18 |
| C=CC(Br)Sc1n[nH]c(F)c1C(C)=O + NO = C=CC(Br)Sc1n[nH]c(F)c1C(C)=NO + O | -35 |
| C=CC(Br)Sc1n[nH]c(F)c1C(C)=O + [H][H] = CCC(Br)Sc1n[nH]c(F)c1C(C)=O | -131 |
| C=CC(Br)Sc1n[nH]c(F)c1C(C)=O + CN = C=CC(Br)Sc1n[nH]c(F)c1C(C)=NC + O | -1 |
| C=CC(Br)Sc1n[nH]c(F)c1C(C)=O + C=CC=C = CC(=O)c1c(SC(Br)C2CC=CCC2)n[nH]c1F | -168 |
| C=CC(C)(NC(C)=O)c1c(F)cc(Cl)c([N+](=O)[O-])c1S(N)(=O)=O + Cl = CC(=O)NC(C)(CCCl)c1c(F)cc(Cl)c([N+](=O)[O-])c1S(N)(=O)=O | -49 |
| C=CC(C)(NC(C)=O)c1c(F)cc(Cl)c([N+](=O)[O-])c1S(N)(=O)=O + ClCl = C=CC(C)(NC(C)=O)c1c(F)c(Cl)c(Cl)c([N+](=O)[O-])c1S(N)(=O)=O + Cl | -91 |
| C=CC(C)(NC(C)=O)c1c(F)cc(Cl)c([N+](=O)[O-])c1S(N)(=O)=O + O = C=CC(C)(N)c1c(F)cc(Cl)c([N+](=O)[O-])c1S(N)(=O)=O + CC(=O)O | 5 |
| C=CC(C)(NC(C)=O)c1c(F)cc(Cl)c([N+](=O)[O-])c1S(N)(=O)=O + Br = CC(=O)NC(C)(CCBr)c1c(F)cc(Cl)c([N+](=O)[O-])c1S(N)(=O)=O | -57 |
| C=CC(C)(NC(C)=O)c1c(F)cc(Cl)c([N+](=O)[O-])c1S(N)(=O)=O + ClCl = C=CC(CCl)(NC(C)=O)c1c(F)cc(Cl)c([N+](=O)[O-])c1S(N)(=O)=O + Cl | -98 |
| C=CC(C)(NC(C)=O)c1c(F)cc(Cl)c([N+](=O)[O-])c1S(N)(=O)=O + C = C=CC + CC(=O)NC(C)c1c(F)cc(Cl)c([N+](=O)[O-])c1S(N)(=O)=O | -41 |
| C=CC(C)(NC(C)=O)c1c(F)cc(Cl)c([N+](=O)[O-])c1S(N)(=O)=O + Br = CC(=O)NC(C)(c1c(F)cc(Cl)c([N+](=O)[O-])c1S(N)(=O)=O)C(C)Br | -65 |
| C=CC(C)(NC(C)=O)c1c(F)cc(Cl)c([N+](=O)[O-])c1S(N)(=O)=O + O[N+](=O)[O-] = C=CC(C)(NC(C)=O)c1c(F)c([N+](=O)[O-])c(Cl)c([N+](=O)[O-])c1S(N)(=O)=O + O | -61 |
| C=CC(C)(c1nccc2nnc(N)nc12)C1CS1 + [H][H] = CCC(C)(c1nccc2nnc(N)nc12)C1CS1 | -128 |
| C=CC(C)(c1nccc2nnc(N)nc12)C1CS1 + ClCl = C=CC(C)(c1nccc2nnc(N)nc12)C1(Cl)CS1 + Cl | -113 |
| C=CC(C)(c1nccc2nnc(N)nc12)C1CS1 + OO = C=CC(C)(c1nccc2nnc(N)nc12)C1CS1=O + O | -214 |
| C=CC(C)(c1nccc2nnc(N)nc12)C1CS1 + Br = CC(Br)C(C)(c1nccc2nnc(N)nc12)C1CS1 | -81 |
| C=CC(C)(c1nccc2nnc(N)nc12)C1CS1 + ClCl = C=CC(C)(c1nccc2nnc(N)nc12)C1SC1Cl + Cl | -114 |
| C=CC(C)(c1nccc2nnc(N)nc12)C1CS1 + C=CC=C = CC(c1nccc2nnc(N)nc12)(C1CC=CCC1)C1CS1 | -162 |
| C=CC(C)(c1nccc2nnc(N)nc12)C1CS1 + C = C=CC(C)c1nccc2nnc(N)nc12 + CC1CS1 | 8 |
| C=CC(C)(c1nccc2nnc(N)nc12)C1CS1 + O = CC(O)C(C)(c1nccc2nnc(N)nc12)C1CS1 | -53 |